Effects of one substituent (calculated, gas phase, 298.15 K, ±2 kJ/mol):

Bond dissociation enthalpy:

substituent	molecule	product	bond dissociation enthalpy (kJ/mol)
4-chlorophenyl	COCC(Cc1ccc(Cl)cc1)OC(C)=O	COCC([O])Cc1ccc(Cl)cc1 + C[C]=O	415.8
4-pyridyl	COCC(Cc1ccncc1)OC(C)=O	COCC([O])Cc1ccncc1 + C[C]=O	415.9
phenoxy	COCC(COc1ccccc1)OC(C)=O	COCC([O])COc1ccccc1 + C[C]=O	420.5
H	COCC(C)OC(C)=O	COCC(C)[O] + C[C]=O	416.5
bromo	COCC(CBr)OC(C)=O	COCC([O])CBr + C[C]=O	421.4
methyl	CCC(COC)OC(C)=O	CCC([O])COC + C[C]=O	420.0
trifluoromethoxy	COCC(COC(F)(F)F)OC(C)=O	COCC([O])COC(F)(F)F + C[C]=O	420.1
trimethylsilyl	COCC(C[Si](C)(C)C)OC(C)=O	COCC([O])C[Si](C)(C)C + C[C]=O	421.3

Proton affinity:

substituent	molecule	product	proton affinity (kJ/mol)
hydroxymethyl	CSc1nc(CO)cs1	CSc1[nH+]c(CO)cs1	941.0
H	CSc1nccs1	CSc1[nH+]ccs1	924.1
chloro	CSc1nc(Cl)cs1	CSc1[nH+]c(Cl)cs1	901.0
hydroxy	CSc1nc(O)cs1	CSc1[nH+]c(O)cs1	912.7
mercapto	CSc1nc(S)cs1	CSc1[nH+]c(S)cs1	918.1
aminomethyl	CSc1nc(CN)cs1	CSc1[nH+]c(CN)cs1	957.0
trifluoromethyl	CSc1nc(C(F)(F)F)cs1	CSc1[nH+]c(C(F)(F)F)cs1	882.7
methoxy	COc1csc(SC)n1	COc1csc(SC)[nH+]1	934.9

substituent	molecule	product	proton affinity (kJ/mol)
methylsulfonyl	CS(=O)(=O)c1csc(Br)n1	CS(=O)(=O)c1csc(Br)[nH+]1	867.9
methoxycarbonyl	COC(=O)c1csc(Br)n1	COC(=O)c1csc(Br)[nH+]1	896.1
methoxy	COc1csc(Br)n1	COc1csc(Br)[nH+]1	897.2
formyl	O=Cc1csc(Br)n1	O=Cc1csc(Br)[nH+]1	870.5
cyano	N#Cc1csc(Br)n1	N#Cc1csc(Br)[nH+]1	833.7
tert-butyl	CC(C)(C)c1csc(Br)n1	CC(C)(C)c1csc(Br)[nH+]1	911.1
amino	Nc1csc(Br)n1	Nc1csc(Br)[nH+]1	894.5
hydroxymethyl	OCc1csc(Br)n1	OCc1csc(Br)[nH+]1	907.2